# Computed proton affinities (isolated molecules, 298.15 K, ±0.5 kcal/mol)

## O=CN1CC(O)CC1=O

| ion formed | atom | proton affinity (kcal/mol) |
| --- | --- | --- |
| O=CN1CC(O)CC1=[OH+] | O | 204.3 |
| O=C1CC(O)CN1C=[OH+] | O | 204.3 |

## C=CCNC(=O)c1cccc(N(C)C)c1

| ion formed | atom | proton affinity (kcal/mol) |
| --- | --- | --- |
| C=CCNC(=O)c1cccc([NH+](C)C)c1 | N | 225.0 |
| C=CCNC(=[OH+])c1cccc(N(C)C)c1 | O | 224.2 |